**Vibrations (calculated, isolated molecules, harmonic)**

O=C1OC[C@H](CF)[C@@H]1Oc1ccccc1, C11H11FO3

Vibrational wavenumbers, cm⁻¹: 33, 52, 66, 104, 120, 162, 196, 222, 267, 285, 329, 418, 442, 471, 507, 541, 592, 621, 670, 701, 712, 748, 767, 832, 848, 859, 894, 906, 957, 978, 999, 1018, 1028, 1038, 1048, 1071, 1102, 1108, 1139, 1171, 1174, 1196, 1209, 1245, 1260, 1275, 1280, 1323, 1333, 1358, 1364, 1385, 1414, 1439, 1492, 1521, 1533, 1534, 1641, 1650, 1859, 3020, 3065, 3071, 3106, 3148, 3154, 3187, 3194, 3206, 3213, 3223
Zero-point energy: 5.585 eV
Entropy at 298.15 K (vibrations below 60 cm^-1 counted as 60): 472.8 J/(mol K)
Rotational constants (GHz): 1.251, 0.348, 0.291

O=C1OC[C@H](CF)[C@H]1c1ccc(Cl)cc1, C11H10ClFO2

Vibrational wavenumbers, cm⁻¹: 29, 47, 58, 99, 124, 156, 175, 227, 238, 289, 326, 351, 414, 430, 489, 516, 563, 618, 634, 644, 704, 729, 739, 832, 841, 853, 914, 929, 948, 966, 981, 982, 1036, 1075, 1100, 1120, 1125, 1136, 1162, 1178, 1202, 1215, 1227, 1265, 1280, 1298, 1324, 1345, 1367, 1382, 1416, 1429, 1445, 1518, 1532, 1535, 1622, 1650, 1852, 3037, 3050, 3060, 3069, 3113, 3138, 3178, 3183, 3213, 3214
Zero-point energy: 5.203 eV
Entropy at 298.15 K (vibrations below 60 cm^-1 counted as 60): 482.0 J/(mol K)
Rotational constants (GHz): 1.038, 0.280, 0.240